Computed dissociation curves (isolated molecules, molecules kept rigid in the shapes that they have in contact, zero with the same shapes far apart, from a machine-learned potential, ±0.4 kJ/mol)

C[S@@](=O)[C@@H]1C=N1 and CC#N (acetonitrile), S···C

| distance (Å) | energy (kJ/mol) |
| --- | --- |
| 3.21 | -15 |
| 3.41 | -27 |
| 3.61 | -29 |
| 3.81 | -28 |
| 4.01 | -25 |
| 4.31 | -20 |
| 4.61 | -15 |
| 5.11 | -10 |
| 5.61 | -7 |
| 6.61 | -3 |
| 7.61 | -2 |
| 9.61 | -1 |

N#CCC(=N)N and NC=O (formamide), N···H

| distance (Å) | energy (kJ/mol) |
| --- | --- |
| 1.71 | -25 |
| 1.91 | -43 |
| 2.11 | -47 |
| 2.31 | -45 |
| 2.51 | -40 |
| 2.81 | -32 |
| 3.11 | -24 |
| 3.61 | -16 |
| 4.11 | -10 |
| 5.11 | -5 |
| 6.11 | -3 |
| 8.11 | -1 |

CC/C=C/O and CCO (ethanol), H···O

| distance (Å) | energy (kJ/mol) |
| --- | --- |
| 1.45 | -9 |
| 1.65 | -29 |
| 1.85 | -33 |
| 2.05 | -31 |
| 2.25 | -27 |
| 2.55 | -20 |
| 2.85 | -15 |
| 3.35 | -9 |
| 3.85 | -6 |
| 4.85 | -3 |
| 5.85 | -1 |
| 7.85 | 0 |

NCN1CC1 and c1cc[nH]c1 (pyrrole), N···H

| distance (Å) | energy (kJ/mol) |
| --- | --- |
| 1.55 | -12 |
| 1.75 | -30 |
| 1.95 | -33 |
| 2.15 | -31 |
| 2.35 | -27 |
| 2.65 | -21 |
| 2.95 | -15 |
| 3.45 | -9 |
| 3.95 | -5 |
| 4.95 | -2 |
| 5.95 | -1 |
| 7.95 | 0 |

C=C/C=C/CO and C1CO1 (ethylene oxide), H···O

| distance (Å) | energy (kJ/mol) |
| --- | --- |
| 1.52 | -10 |
| 1.72 | -29 |
| 1.92 | -33 |
| 2.12 | -31 |
| 2.32 | -27 |
| 2.62 | -20 |
| 2.92 | -15 |
| 3.42 | -9 |
| 3.92 | -6 |
| 4.92 | -2 |
| 5.92 | -1 |
| 7.92 | 0 |

C[SiH2]C1CCC1 and CCO (ethanol), Si···O

| distance (Å) | energy (kJ/mol) |
| --- | --- |
| 3.67 | -7 |
| 3.87 | -12 |
| 4.07 | -13 |
| 4.27 | -12 |
| 4.47 | -11 |
| 4.77 | -8 |
| 5.07 | -6 |
| 5.57 | -4 |
| 6.07 | -3 |
| 7.07 | -1 |
| 8.07 | -1 |
| 10.07 | 0 |